Computed proton affinity by substituent (gas phase, 298.15 K, ±0.5 kcal/mol)

substituent: molecule, product, proton affinity (kcal/mol)
tert-butyl: C=Cc1ccc(C(C)(C)C)cn1, C=Cc1ccc(C(C)(C)C)c[nH+]1, 230.5
methylthio: C=Cc1ccc(SC)cn1, C=Cc1ccc(SC)c[nH+]1, 227.5
bromo: C=Cc1ccc(Br)cn1, C=Cc1ccc(Br)c[nH+]1, 220.3
ethynyl: C#Cc1ccc(C=C)nc1, C#Cc1ccc(C=C)[nH+]c1, 223.1
mercapto: C=Cc1ccc(S)cn1, C=Cc1ccc(S)c[nH+]1, 223.7
methoxycarbonyl: C=Cc1ccc(C(=O)OC)cn1, C=Cc1ccc(C(=O)OC)c[nH+]1, 223.1
cyano: C=Cc1ccc(C#N)cn1, C=Cc1ccc(C#N)c[nH+]1, 212.7
isopropyl: C=Cc1ccc(C(C)C)cn1, C=Cc1ccc(C(C)C)c[nH+]1, 229.3
carbamoyl: C=Cc1ccc(C(N)=O)cn1, C=Cc1ccc(C(N)=O)c[nH+]1, 222.4
cyclopropyl: C=Cc1ccc(C2CC2)cn1, C=Cc1ccc(C2CC2)c[nH+]1, 229.5
formyl: C=Cc1ccc(C=O)cn1, C=Cc1ccc(C=O)c[nH+]1, 218.8
vinyl: C=Cc1ccc(C=C)nc1, C=Cc1ccc(C=C)[nH+]c1, 227.0
ethyl: C=Cc1ccc(CC)cn1, C=Cc1ccc(CC)c[nH+]1, 228.9
trifluoromethyl: C=Cc1ccc(C(F)(F)F)cn1, C=Cc1ccc(C(F)(F)F)c[nH+]1, 216.9
phenyl: C=Cc1ccc(-c2ccccc2)cn1, C=Cc1ccc(-c2ccccc2)c[nH+]1, 228.8
acetyl: C=Cc1ccc(C(C)=O)cn1, C=Cc1ccc(C(C)=O)c[nH+]1, 222.0
chloro: C=Cc1ccc(Cl)cn1, C=Cc1ccc(Cl)c[nH+]1, 219.8
acetamido: C=Cc1ccc(NC(C)=O)cn1, C=Cc1ccc(NC(C)=O)c[nH+]1, 229.0
fluoro: C=Cc1ccc(F)cn1, C=Cc1ccc(F)c[nH+]1, 219.0
nitro: C=Cc1ccc([N+](=O)[O-])cn1, C=Cc1ccc([N+](=O)[O-])c[nH+]1, 212.2
acetoxy: C=Cc1ccc(OC(C)=O)cn1, C=Cc1ccc(OC(C)=O)c[nH+]1, 225.9
hydroxy: C=Cc1ccc(O)cn1, C=Cc1ccc(O)c[nH+]1, 224.7
amino: C=Cc1ccc(N)cn1, C=Cc1ccc(N)c[nH+]1, 230.3
methoxy: C=Cc1ccc(OC)cn1, C=Cc1ccc(OC)c[nH+]1, 227.6
methylsulfonyl: C=Cc1ccc(S(C)(=O)=O)cn1, C=Cc1ccc(S(C)(=O)=O)c[nH+]1, 217.3
H: 2-vinylpyridine (C=Cc1ccccn1), C=Cc1cccc[nH+]1, 225.2
methyl: C=Cc1ccc(C)cn1, C=Cc1ccc(C)c[nH+]1, 228.3
benzyl: C=Cc1ccc(Cc2ccccc2)cn1, C=Cc1ccc(Cc2ccccc2)c[nH+]1, 230.7
dimethylamino: C=Cc1ccc(N(C)C)cn1, C=Cc1ccc(N(C)C)c[nH+]1, 234.8
hydroxymethyl: C=Cc1ccc(CO)cn1, C=Cc1ccc(CO)c[nH+]1, 229.0
carboxy: C=Cc1ccc(C(=O)O)cn1, C=Cc1ccc(C(=O)O)c[nH+]1, 220.8